**Bonds broken and formed (computed, isolated molecules, 298.15 K, bond dissociation enthalpies in kJ/mol, ±2 kJ/mol)**

CSCS(=O)(=O)NCC(N)=O + hydrogen peroxide (OO) -> hydroxylamine (NO) + CSCS(=O)(=O)NCC(=O)O: ΔH -95.3 kJ/mol
  broken: N-C in CSCS(=O)(=O)NCC(N)=O 421.2, O-O in hydrogen peroxide (OO) 209.5
  formed: N-O in hydroxylamine (NO) 265.9, C-O in CSCS(=O)(=O)NCC(=O)O 460.1